**Calculated reaction enthalpies from bond strengths (gas phase, 298.15 K, bond dissociation enthalpies in kJ/mol, machine-learned potential, ±2 kJ/mol)**

acetylcyclobutane, CC(=O)C1CCC1 + hydrogen peroxide, OO → carboxycyclobutane, O=C(O)C1CCC1 + methanol, CO: ΔH -277 kJ/mol
  broken: C-C in acetylcyclobutane, CC(=O)C1CCC1 353, O-O in hydrogen peroxide, OO 210
  formed: C-O in carboxycyclobutane, O=C(O)C1CCC1 456, C-O in methanol, CO 384